Conformers of Cc1nnnc([C@H](C)C[C@H]2N[C@@H](C(=O)O)C[C@]2(NN)C(F)F)c1C (computed, isolated molecules, atoms numbered as in the SMILES, hydrogens last, from a machine-learned potential, ±0.4 kJ/mol)

| conformer | shape | relative energy (kJ/mol) |
| --- | --- | --- |
| 1 | N5-C6-C7-C8 -117°; C6-C7-C9-C10 -65°; C7-C9-C10-N11 65°; N11-C12-C13-O14 172°; C12-C13-O15-H37 7°; hydrogen bond O15-H···N11 1.86 Å | 0.00 |
| 2 | N5-C6-C7-C8 49°; C6-C7-C9-C10 -178°; C7-C9-C10-N11 57°; N11-C12-C13-O14 87°; C12-C13-O15-H37 177° | 6.35 |
| 3 | N5-C6-C7-C8 -124°; C6-C7-C9-C10 -88°; C7-C9-C10-N11 70°; N11-C12-C13-O14 19°; C12-C13-O15-H37 -178° | 9.07 |
| 4 | N5-C6-C7-C8 62°; C6-C7-C9-C10 -180°; C7-C9-C10-N11 55°; N11-C12-C13-O14 20°; C12-C13-O15-H37 -176° | 10.90 |
| 5 | N5-C6-C7-C8 81°; C6-C7-C9-C10 -161°; C7-C9-C10-N11 67°; N11-C12-C13-O14 157°; C12-C13-O15-H37 -176° | 11.52 |